Electron affinities of radicals (computed, isolated molecules, 298.15 K, from a machine-learned potential, ±0.4 kcal/mol):

| radical | anion | electron affinity (kcal/mol) |
| --- | --- | --- |
| [CH2]C(=O)CCN=O | [CH2-]C(=O)CCN=O | 49.2 |
| CC(=O)[CH]CN=O | CC(=O)[CH-]CN=O | 53.6 |
| COc1ccc2ccc(C[O])cc2n1 | COc1ccc2ccc(C[O-])cc2n1 | 52.7 |